Computed vibrations (gas phase, harmonic)

**Fc1ccc(/C=N/[C@H]2CC[C@@H]3O[C@H](S)C[C@H]3C2)nc1, C14H17FN2OS**

Vibrational wavenumbers, cm⁻¹: 23, 32, 35, 55, 80, 108, 155, 183, 205, 217, 234, 274, 332, 333, 343, 359, 370, 412, 417, 440, 451, 498, 517, 532, 540, 593, 638, 678, 698, 728, 760, 794, 816, 853, 862, 862, 871, 903, 932, 936, 958, 970, 981, 995, 1011, 1026, 1037, 1052, 1076, 1087, 1117, 1122, 1125, 1154, 1156, 1187, 1197, 1250, 1259, 1264, 1265, 1271, 1284, 1293, 1310, 1313, 1321, 1329, 1339, 1346, 1362, 1377, 1390, 1413, 1418, 1421, 1431, 1491, 1498, 1501, 1507, 1521, 1628, 1641, 1701, 2710, 2953, 2954, 3021, 3034, 3038, 3045, 3046, 3053, 3085, 3090, 3098, 3101, 3119, 3193, 3210, 3222
Zero-point energy: 183.6 kcal/mol
Entropy at 298.15 K (vibrations below 60 cm^-1 counted as 60): 551.5 J/(mol K)
Rotational constants (GHz): 1.285, 0.097, 0.096

**C=C[C@H]1NC[C@@H](C)[C@H]1CNc1c[nH]c(OCC)c1, C14H23N3O**

Vibrational wavenumbers, cm⁻¹: 22, 30, 61, 69, 84, 90, 110, 126, 152, 172, 193, 219, 249, 256, 274, 285, 309, 329, 357, 373, 402, 421, 439, 459, 515, 533, 588, 597, 641, 658, 673, 675, 709, 725, 756, 808, 816, 822, 858, 871, 912, 918, 940, 944, 991, 999, 1006, 1018, 1025, 1041, 1060, 1076, 1092, 1103, 1114, 1128, 1143, 1182, 1185, 1190, 1213, 1225, 1230, 1239, 1272, 1292, 1299, 1317, 1319, 1331, 1336, 1347, 1359, 1372, 1394, 1398, 1402, 1414, 1422, 1434, 1437, 1469, 1492, 1502, 1508, 1511, 1516, 1521, 1527, 1534, 1546, 1600, 1647, 1692, 2950, 2951, 3017, 3026, 3028, 3032, 3044, 3048, 3061, 3068, 3102, 3112, 3120, 3126, 3140, 3143, 3155, 3235, 3260, 3284, 3498, 3558, 3703
Zero-point energy: 226.7 kcal/mol
Entropy at 298.15 K (vibrations below 60 cm^-1 counted as 60): 582.0 J/(mol K)
Rotational constants (GHz): 0.686, 0.195, 0.184

**O[C@H](/C=C\OC(F)(F)F)c1ccco1, C8H7F3O3**

Vibrational wavenumbers, cm⁻¹: 13, 19, 41, 70, 110, 151, 170, 203, 268, 315, 404, 426, 435, 476, 499, 582, 608, 623, 634, 654, 732, 750, 751, 812, 841, 884, 897, 902, 934, 959, 1023, 1039, 1078, 1105, 1120, 1175, 1212, 1224, 1242, 1254, 1275, 1286, 1324, 1354, 1384, 1418, 1467, 1549, 1642, 1743, 3023, 3211, 3233, 3262, 3273, 3293, 3830
Zero-point energy: 91.8 kcal/mol
Entropy at 298.15 K (vibrations below 60 cm^-1 counted as 60): 475.8 J/(mol K)
Rotational constants (GHz): 1.291, 0.332, 0.300

**CNc1cncnc1/N=N\CC(=O)NC1CCCC1, C12H18N6O**

Vibrational wavenumbers, cm⁻¹: 17, 18, 40, 42, 60, 67, 100, 112, 126, 156, 180, 190, 211, 230, 268, 291, 341, 393, 419, 443, 469, 483, 525, 537, 555, 595, 628, 633, 644, 664, 704, 744, 772, 803, 832, 842, 868, 899, 908, 910, 914, 933, 944, 964, 995, 1019, 1027, 1059, 1073, 1082, 1104, 1145, 1159, 1171, 1196, 1198, 1202, 1217, 1240, 1245, 1257, 1274, 1281, 1310, 1319, 1324, 1330, 1353, 1358, 1362, 1396, 1418, 1426, 1453, 1479, 1489, 1500, 1500, 1501, 1518, 1525, 1536, 1562, 1596, 1610, 1629, 1745, 3012, 3049, 3055, 3060, 3066, 3068, 3090, 3093, 3095, 3108, 3119, 3121, 3129, 3149, 3188, 3207, 3588, 3604
Zero-point energy: 193.6 kcal/mol
Entropy at 298.15 K (vibrations below 60 cm^-1 counted as 60): 585.5 J/(mol K)
Rotational constants (GHz): 0.724, 0.169, 0.149

**O=C(CS)NCOC(F)(F)F, C4H6F3NO2S**

Vibrational wavenumbers, cm⁻¹: 15, 32, 47, 80, 118, 157, 227, 267, 306, 363, 439, 443, 453, 548, 618, 620, 631, 651, 713, 768, 812, 886, 907, 1018, 1044, 1133, 1172, 1190, 1220, 1254, 1270, 1276, 1316, 1335, 1447, 1460, 1514, 1565, 1771, 2703, 3079, 3097, 3152, 3167, 3601
Zero-point energy: 71.3 kcal/mol
Entropy at 298.15 K (vibrations below 60 cm^-1 counted as 60): 452.7 J/(mol K)
Rotational constants (GHz): 1.966, 0.387, 0.357

**C=Cc1cncnc1C, C7H8N2**

Vibrational wavenumbers, cm⁻¹: 90, 126, 139, 209, 257, 340, 399, 486, 515, 543, 617, 684, 762, 771, 880, 943, 949, 995, 1006, 1016, 1051, 1064, 1154, 1190, 1220, 1284, 1328, 1332, 1408, 1430, 1459, 1478, 1493, 1495, 1592, 1623, 1679, 3044, 3108, 3152, 3162, 3169, 3171, 3192, 3247
Zero-point energy: 86.1 kcal/mol
Entropy at 298.15 K (vibrations below 60 cm^-1 counted as 60): 370.8 J/(mol K)
Rotational constants (GHz): 2.608, 1.602, 1.012